Proton affinities (calculated, gas phase, 298.15 K, from a machine-learned potential, ±0.6 kcal/mol):

**OCC(Br)CCC1CO1**

ion formed	atom	proton affinity (kcal/mol)
OCC(Br)CCC1C[OH+]1	O	209.7

**OCCCCC(Br)c1ccncc1**

ion formed	atom	proton affinity (kcal/mol)
OCCCCC(Br)c1cc[nH+]cc1	N	229.4
[OH2+]CCCCC(Br)c1ccncc1	O	196.0

**C#CC(Cl)CCc1ccc(OC)cc1**

ion formed	atom	proton affinity (kcal/mol)
C#CC(Cl)CCc1ccc([OH+]C)cc1	O	189.4